Computed isomers of C9H13NO2S (isolated molecules, 298.15 K, ±0.2 kcal/mol)

isomer: ΔH relative to the lowest isomer listed (kcal/mol)
- CS(=O)(=O)[C@H]1CCC=C[C@@H]1CC#N: 0.0
- CS(=O)(=O)[C@H]1CCC=C[C@H]1CC#N: 1.6